Bond lengths and angles of CC(C)[C@@H]1C[C@@](N)(C(=O)N(c2nnsn2)C(F)F)[C@@H](C)[C@H](CO)O1 (calculated, isolated molecules, atoms numbered as in the SMILES, hydrogens last):

| bond | length (Å) |
| --- | --- |
| C1-C2 | 1.524 |
| C2-C3 | 1.524 |
| C2-C4 | 1.525 |
| C4-C5 | 1.518 |
| C5-C6 | 1.538 |
| C6-N7 | 1.460 |
| C6-C8 | 1.532 |
| C8=O9 | 1.212 |
| C8-N10 | 1.400 |
| N10-C11 | 1.404 |
| C11:N12 | 1.370 |
| N12:N13 | 1.289 |
| N13:S14 | 1.659 |
| S14:N15 | 1.612 |
| N10-C16 | 1.433 |
| C16-F17 | 1.350 |
| C16-F18 | 1.349 |
| C6-C19 | 1.551 |
| C19-C20 | 1.526 |
| C19-C21 | 1.532 |
| C21-C22 | 1.517 |
| C22-O23 | 1.416 |
| C21-O24 | 1.424 |
| O24-C4 | 1.422 |
| N15:C11 | 1.313 |

| angle | value (degrees) |
| --- | --- |
| C1-C2-C3 | 111.1 |
| C1-C2-C4 | 111.0 |
| C3-C2-C4 | 113.0 |
| C2-C4-C5 | 114.2 |
| C2-C4-O24 | 107.6 |
| C5-C4-O24 | 109.2 |
| C4-C5-C6 | 112.3 |
| C5-C6-N7 | 107.5 |
| C5-C6-C8 | 108.0 |
| C5-C6-C19 | 108.8 |
| N7-C6-C8 | 109.4 |
| N7-C6-C19 | 112.1 |
| C8-C6-C19 | 110.9 |
| C6-C8-O9 | 121.6 |